## Conformers, calculated (isolated molecules, atoms numbered as in the SMILES, hydrogens last, ±0.4 kJ/mol)

### C[C@H](c1ccsc1)n1cc(C(F)(F)S(=O)(=O)[C@@H]2CCCCN2)nn1

conformer	shape	relative energy (kJ/mol)
1	C1-C2-C3-C4 160°; C1-C2-N8-C9 -144°; C9-C10-C11-F12 50°; C10-C11-S14-O15 169°; C11-S14-C17-C18 174°; S14 on C17 axial; hydrogen bond N22-H···N23 2.26 Å	0.00
2	C1-C2-C3-C4 -178°; C1-C2-N8-C9 69°; C9-C10-C11-F12 12°; C10-C11-S14-O15 168°; C11-S14-C17-C18 -90°; S14 on C17 axial	2.90
3	C1-C2-C3-C4 -39°; C1-C2-N8-C9 93°; C9-C10-C11-F12 11°; C10-C11-S14-O15 168°; C11-S14-C17-C18 -91°; S14 on C17 axial	5.70
4	C1-C2-C3-C4 -64°; C1-C2-N8-C9 -142°; C9-C10-C11-F12 -138°; C10-C11-S14-O15 -43°; C11-S14-C17-C18 -156°; S14 on C17 axial	7.03
5	C1-C2-C3-C4 88°; C1-C2-N8-C9 -137°; C9-C10-C11-F12 -177°; C10-C11-S14-O15 -65°; C11-S14-C17-C18 -86°; S14 on C17 axial	8.88

### C[C@H](c1cn(C)nn1)S(=O)(=O)[C@H]1CCCO1

conformer	shape	relative energy (kJ/mol)
1	C1-C2-C3-C4 167°; C1-C2-S9-O10 -49°; C2-S9-C12-C13 173°	0.00
2	C1-C2-C3-C4 -174°; C1-C2-S9-O10 54°; C2-S9-C12-C13 -170°	0.54
3	C1-C2-C3-C4 -49°; C1-C2-S9-O10 60°; C2-S9-C12-C13 163°	1.25
4	C1-C2-C3-C4 -74°; C1-C2-S9-O10 -172°; C2-S9-C12-C13 -165°	2.64

### C[C@H](c1cn[nH]c1)c1cc2c(cc1[Si](C)(C)C)[C@H]1CC[C@H]1CCC2

conformer	shape	relative energy (kJ/mol)
1	C1-C2-C3-C4 52°; C1-C2-C8-C9 52°; C12-C13-Si14-C15 3°	0.00
2	C1-C2-C3-C4 -178°; C1-C2-C8-C9 71°; C12-C13-Si14-C15 -1°	0.10
3	C1-C2-C3-C4 35°; C1-C2-C8-C9 60°; C12-C13-Si14-C15 119°	1.99
4	C1-C2-C3-C4 -175°; C1-C2-C8-C9 68°; C12-C13-Si14-C15 -1°	2.21
5	C1-C2-C3-C4 -94°; C1-C2-C8-C9 18°; C12-C13-Si14-C15 -144°	6.32

### C[C@H](c1cn[nH]c1)c1cc2c(cc1[Si](C)(C)C)[C@H]1CC[C@@H]1CCC2

conformer	shape	relative energy (kJ/mol)
1	C1-C2-C3-C4 38°; C1-C2-C8-C9 63°; C12-C13-Si14-C15 -1°	0.00
2	C1-C2-C3-C4 -95°; C1-C2-C8-C9 19°; C12-C13-Si14-C15 -26°	6.82
3	C1-C2-C3-C4 -176°; C1-C2-C8-C9 71°; C12-C13-Si14-C15 -2°	13.26
4	C1-C2-C3-C4 5°; C1-C2-C8-C9 70°; C12-C13-Si14-C15 -120°	14.10

### C[C@H](c1cn[nH]c1)c1cc2c(cc1[Si](C)(C)C)[C@@H]1CC[C@@H]1CCC2

conformer	shape	relative energy (kJ/mol)
1	C1-C2-C3-C4 -176°; C1-C2-C8-C9 70°; C12-C13-Si14-C15 -121°	0.00
2	C1-C2-C3-C4 42°; C1-C2-C8-C9 60°; C12-C13-Si14-C15 117°	0.13
3	C1-C2-C3-C4 53°; C1-C2-C8-C9 52°; C12-C13-Si14-C15 -116°	0.31

### C[C@H](c1cn[nH]n1)c1cnc[nH]1

conformer	shape	relative energy (kJ/mol)
1	C1-C2-C3-C4 -6°; C1-C2-C8-C9 -9°	0.00
2	C1-C2-C3-C4 112°; C1-C2-C8-C9 -99°	0.35
3	C1-C2-C3-C4 -150°; C1-C2-C8-C9 -114°	6.34
4	C1-C2-C3-C4 -161°; C1-C2-C8-C9 -118°	6.36